Computed enthalpies of isomers (isolated molecules, 298.15 K):

C4H7NO3 (±1.5 kJ/mol)

isomer: enthalpy above the lowest of these (kJ/mol)
CC(=O)NCOC=O: 0
COC(=O)NCC=O: 43
CNC(=O)OCC=O: 50
C=CCOC[N+](=O)[O-]: 421

C13H14S3 (±3 kJ/mol)

Cc1ccc(CSSCc2cccs2)cc1: 0
c1ccc(CCSSCc2cccs2)cc1: 11

C6H8N2O4 (±2 kJ/mol)

NC(=O)[C@H]1CC(=O)N(C(=O)O)C1: 0
NC(=O)[C@H]1C(=O)NC(=O)[C@@H]1CO: 32
NC[C@H]1C(=O)NC(=O)[C@@H]1C(=O)O: 34
O=C1CC(=O)N(CCO)C(=O)N1: 51
NC(=O)[C@H]1C(=O)N[C@H]1CC(=O)O: 80
COC(=O)[C@H]1C(=O)NC(=O)[C@@H]1N: 89
COCN1C(=O)CC(=O)NC1=O: 95
CC(=O)N[C@H]1NC(=O)[C@H]1C(=O)O: 104
COC(=O)N[C@H](CC#N)C(=O)O: 109
COC(=O)[C@H](NCC#N)C(=O)O: 194
O=CN1CC[C@H]([N+](=O)[O-])CC1=O: 381
O=C[C@H]1CCN([N+](=O)[O-])C(=O)C1: 522

C3H7FOSi (±0.7 kJ/mol)

O/C(=C\[SiH3])CF: 0
O/C(=C/[SiH3])CF: 6

C10H11NO4Si (±1.1 kJ/mol)

O=C(/C=C\[SiH3])OCc1ccc([N+](=O)[O-])cc1: 0
O=C(/C=C/[SiH3])OCc1ccc([N+](=O)[O-])cc1: 2

C4H6BrNO (±0.7 kJ/mol)

CC(=O)[C@H]1N[C@@H]1Br: 0
CC(=O)[C@H]1N[C@H]1Br: 7

C10H14F3NO2 (±1.1 kJ/mol)

C=C[C@H](C[C@@H](C=C)OC(F)(F)F)NC(C)=O: 0
C=C[C@@H](C[C@@H](C=C)NC(C)=O)OC(F)(F)F: 0

C5H8ClN (±0.7 kJ/mol)

C=CC/C(Cl)=N/C: 0
C=CC/C(Cl)=N\C: 20